Computed isomers (gas phase, 298.15 K, from a machine-learned potential, ±1.7 kJ/mol):

C3H3N3O2S

isomer,relative enthalpy (kJ/mol)
COC(=O)c1nnns1,142
O=C(O)Sc1nnc[nH]1,2
Nc1nnc(C(=O)O)s1,0

C5H8O3

isomer,relative enthalpy (kJ/mol)
C/C=C/CC(=O)OO,245
O=CCC(O)CC=O,50
O=C(O)OCC1CC1,18
CC(=O)C(O)C(C)=O,0

C13H20O

isomer,relative enthalpy (kJ/mol)
CC#CCCO[C@H]1CCC[C@H]2[C@@H](C)[C@H]21,289
CC(C)(C)Cc1ccc(CCO)cc1,0